Proton affinities, calculated (gas phase, 298.15 K, ±0.5 kcal/mol):

O=C=C(Cc1cccs1)C1CC1

{"ion_formed": "[OH+]=C=C(Cc1cccs1)C1CC1", "atom": "O", "proton_affinity_kcal_per_mol": 176.4}

O=C=C(Cl)CC(=O)O

{"ion_formed": "O=C=C(Cl)CC(O)=[OH+]", "atom": "O", "proton_affinity_kcal_per_mol": 189.5}

O=C=C(Cl)CCF

{"ion_formed": "[OH+]=C=C(Cl)CCF", "atom": "O", "proton_affinity_kcal_per_mol": 163.4}